Computed bond dissociation enthalpies (isolated molecules, 298.15 K, some bonds left out, machine-learned potential, ±2 kJ/mol)

**COCCCO[N+](=O)[O-]**

bond  radicals formed                bond dissociation enthalpy (kJ/mol)
C-O   [CH3] + [O]CCCO[N+](=O)[O-]    353.4
C-O   C[O] + [CH2]CCO[N+](=O)[O-]    363.5
C-C   [CH2]OC + [CH2]CO[N+](=O)[O-]  369.2
C-C   [CH2]COC + [CH2]O[N+](=O)[O-]  384.0
C-O   [CH2]CCOC + [O][N+](=O)[O-]    352.3
C-H   [CH2]OCCCO[N+](=O)[O-] + [H]   404.3
C-H   CO[CH]CCO[N+](=O)[O-] + [H]    400.4
C-H   COC[CH]CO[N+](=O)[O-] + [H]    422.0
N-O   COCCC[O] + O=[N+][O-]          173.7

**Cc1ccc(C(C)O[N+](=O)[O-])cc1**

bond  radicals formed                         bond dissociation enthalpy (kJ/mol)
C-C   [CH3] + CC(O[N+](=O)[O-])c1cc[c]cc1     433.8
C-O   C[CH]c1ccc(C)cc1 + [O][N+](=O)[O-]      302.8
C-H   [CH2]c1ccc(C(C)O[N+](=O)[O-])cc1 + [H]  374.9
C-H   Cc1[c]cc(C(C)O[N+](=O)[O-])cc1 + [H]    472.1
C-H   Cc1c[c]c(C(C)O[N+](=O)[O-])cc1 + [H]    472.4
C-H   [CH2]C(O[N+](=O)[O-])c1ccc(C)cc1 + [H]  432.9
N-O   Cc1ccc(C(C)[O])cc1 + O=[N+][O-]         178.8

**NC(=O)CCO[N+](=O)[O-]**

bond  radicals formed                   bond dissociation enthalpy (kJ/mol)
C-N   [NH2] + O=[C]CCO[N+](=O)[O-]      418.2
C-C   N[C]=O + [CH2]CO[N+](=O)[O-]      366.8
C-C   [CH2]C(N)=O + [CH2]O[N+](=O)[O-]  362.9
C-O   [CH2]CC(N)=O + [O][N+](=O)[O-]    347.0
N-H   [NH]C(=O)CCO[N+](=O)[O-] + [H]    471.4
C-H   NC(=O)[CH]CO[N+](=O)[O-] + [H]    402.7
N-O   NC(=O)CC[O] + O=[N+][O-]          169.6

**O=CCCO[N+](=O)[O-]**

bond  radicals formed                bond dissociation enthalpy (kJ/mol)
C-C   [CH]=O + [CH2]CO[N+](=O)[O-]   348.9
C-C   [CH2]C=O + [CH2]O[N+](=O)[O-]  345.3
C-O   [CH2]CC=O + [O][N+](=O)[O-]    342.8
C-H   O=[C]CCO[N+](=O)[O-] + [H]     377.0
C-H   O=C[CH]CO[N+](=O)[O-] + [H]    389.2
N-O   [O]CCC=O + O=[N+][O-]          172.7

**O=[N+]([O-])CCO[N+](=O)[O-]**

bond  radicals formed                         bond dissociation enthalpy (kJ/mol)
C-C   [CH2][N+](=O)[O-] + [CH2]O[N+](=O)[O-]  368.1
C-O   [CH2]C[N+](=O)[O-] + [O][N+](=O)[O-]    339.1
C-H   O=[N+]([O-])[CH]CO[N+](=O)[O-] + [H]    416.3
C-N   O=[N+][O-] + [CH2]CO[N+](=O)[O-]        247.8
N-O   [O]CC[N+](=O)[O-] + O=[N+][O-]          169.1

**O=[N+]([O-])OCCB(O)O**

bond  radicals formed                  bond dissociation enthalpy (kJ/mol)
C-O   [O][N+](=O)[O-] + [CH2]CB(O)O    346.1
C-C   [CH2]O[N+](=O)[O-] + [CH2]B(O)O  361.9
C-B   [CH2]CO[N+](=O)[O-] + O[B]O      438.6
B-O   O=[N+]([O-])OCC[B]O + [OH]       630.2
C-H   O=[N+]([O-])O[CH]CB(O)O + [H]    412.4
C-H   O=[N+]([O-])OC[CH]B(O)O + [H]    403.5
O-H   [O]B(O)CCO[N+](=O)[O-] + [H]     484.1
N-O   O=[N+][O-] + [O]CCB(O)O          167.3

**O=[N+]([O-])OCCC1CC1**

bond  radicals formed                  bond dissociation enthalpy (kJ/mol)
C-O   [O][N+](=O)[O-] + [CH2]CC1CC1    350.5
C-C   [CH2]O[N+](=O)[O-] + [CH2]C1CC1  367.8
C-C   [CH2]CO[N+](=O)[O-] + [CH]1CC1   417.1
C-H   O=[N+]([O-])O[CH]CC1CC1 + [H]    413.8
C-H   O=[N+]([O-])OC[CH]C1CC1 + [H]    404.7
C-H   O=[N+]([O-])OCC[C]1CC1 + [H]     446.7
C-H   O=[N+]([O-])OCCC1[CH]C1 + [H]    456.0
N-O   O=[N+][O-] + [O]CCC1CC1          175.3

**O=[N+]([O-])OCCCCO**

bond  radicals formed                bond dissociation enthalpy (kJ/mol)
C-O   [O][N+](=O)[O-] + [CH2]CCCO    351.7
C-C   [CH2]O[N+](=O)[O-] + [CH2]CCO  380.0
C-C   [CH2]CO[N+](=O)[O-] + [CH2]CO  379.8
C-C   [CH2]CCO[N+](=O)[O-] + [CH2]O  364.2
C-O   [CH2]CCCO[N+](=O)[O-] + [OH]   394.8
C-H   O=[N+]([O-])O[CH]CCCO + [H]    412.0
C-H   O=[N+]([O-])OC[CH]CCO + [H]    416.3
C-H   O=[N+]([O-])OCC[CH]CO + [H]    419.1
C-H   O=[N+]([O-])OCCC[CH]O + [H]    395.3
O-H   [O]CCCCO[N+](=O)[O-] + [H]     439.2
N-O   O=[N+][O-] + [O]CCCCO          171.3